Distorted molecules, calculated forces (eV/Å, ±0.009) and positions (Å). Atoms in the order of the SMILES, hydrogens last

**C[Si](C)(C)C/C(O)=C\CF**

Energy above the relaxed shape: 1.493 eV

| atom | Fx (eV/Å) | Fy (eV/Å) | Fz (eV/Å) | x (Å) | y (Å) | z (Å) |
| --- | --- | --- | --- | --- | --- | --- |
| C1 | 0.649 | 0.238 | 0.034 | -0.267 | -0.422 | 2.643 |
| Si2 | 1.632 | 0.636 | 0.869 | -0.646 | -0.665 | 0.834 |
| C3 | -1.237 | -0.984 | -6.435 | -2.326 | -1.230 | 0.946 |
| C4 | -0.208 | -0.082 | -0.086 | 0.562 | -1.854 | 0.061 |
| C5 | -0.198 | -0.078 | -0.032 | -0.542 | 0.994 | -0.083 |
| C6 | 0.034 | -0.039 | 0.078 | 0.850 | 1.443 | -0.326 |
| O7 | -0.011 | 0.003 | -0.037 | 1.458 | 1.796 | 0.846 |
| C8 | 0.040 | -0.002 | -0.006 | 1.505 | 1.469 | -1.497 |
| C9 | -0.005 | -0.020 | -0.031 | 0.892 | 1.091 | -2.791 |
| F10 | 0.002 | 0.013 | 0.008 | 1.014 | -0.287 | -3.040 |
| H11 | -0.029 | 0.000 | -0.042 | -0.955 | 0.292 | 3.097 |
| H12 | 0.049 | 0.026 | 0.183 | 0.745 | -0.043 | 2.780 |
| H13 | -0.017 | -0.029 | -0.036 | -0.357 | -1.364 | 3.186 |
| H14 | 1.063 | 0.608 | 3.195 | -2.639 | -1.440 | -0.422 |
| H15 | -1.350 | 1.218 | 1.072 | -3.117 | -0.565 | 1.035 |
| H16 | -0.341 | -1.548 | 1.252 | -2.542 | -2.226 | 1.153 |
| H17 | 0.019 | -0.018 | -0.005 | 0.400 | -1.939 | -1.014 |
| H18 | -0.051 | 0.046 | 0.029 | 1.588 | -1.515 | 0.209 |
| H19 | 0.004 | 0.000 | 0.001 | 0.468 | -2.847 | 0.504 |
| H20 | -0.011 | 0.023 | -0.024 | -1.075 | 0.881 | -1.026 |
| H21 | 0.012 | -0.014 | 0.002 | -1.065 | 1.748 | 0.512 |
| H22 | -0.003 | -0.003 | 0.002 | 2.355 | 2.081 | 0.653 |
| H23 | -0.033 | 0.001 | 0.001 | 2.554 | 1.743 | -1.499 |
| H24 | 0.001 | 0.002 | 0.004 | 1.384 | 1.594 | -3.621 |
| H25 | -0.012 | 0.001 | 0.001 | -0.172 | 1.317 | -2.824 |

**O=C(O)CC#CB(O)O**

Energy above the relaxed shape: 0.578 eV

| atom | Fx (eV/Å) | Fy (eV/Å) | Fz (eV/Å) | x (Å) | y (Å) | z (Å) |
| --- | --- | --- | --- | --- | --- | --- |
| O1 | 2.159 | 5.062 | 0.744 | -2.710 | -2.030 | 0.371 |
| C2 | -3.453 | -8.106 | -1.333 | -2.201 | -0.832 | 0.590 |
| O3 | 0.631 | 1.690 | 1.652 | -2.096 | -0.408 | 1.794 |
| C4 | 0.618 | 1.349 | -0.575 | -1.778 | 0.010 | -0.511 |
| C5 | 0.189 | 0.193 | -0.135 | -0.340 | 0.251 | -0.431 |
| C6 | -0.063 | -0.013 | 0.007 | 0.851 | 0.452 | -0.353 |
| B7 | 0.084 | -0.036 | -0.026 | 2.370 | 0.674 | -0.300 |
| O8 | -0.013 | 0.005 | -0.002 | 2.876 | 1.600 | 0.549 |
| O9 | -0.044 | 0.034 | 0.031 | 3.224 | -0.039 | -1.089 |
| H10 | -0.070 | -0.206 | -0.382 | -2.399 | -1.072 | 2.425 |
| H11 | -0.098 | -0.171 | 0.207 | -2.044 | -0.428 | -1.469 |
| H12 | 0.055 | 0.209 | -0.186 | -2.311 | 0.954 | -0.392 |
| H13 | 0.004 | 0.001 | 0.006 | 3.833 | 1.645 | 0.487 |
| H14 | 0.001 | -0.011 | -0.008 | 2.770 | -0.670 | -1.648 |

**CSc1nccc(N)n1**

Energy above the relaxed shape: 1.604 eV

| atom | Fx (eV/Å) | Fy (eV/Å) | Fz (eV/Å) | x (Å) | y (Å) | z (Å) |
| --- | --- | --- | --- | --- | --- | --- |
| C1 | 6.445 | 1.764 | 0.568 | -0.618 | 0.773 | 3.153 |
| S2 | -1.100 | -0.274 | 0.756 | 0.613 | 1.472 | 1.838 |
| C3 | 5.531 | 4.764 | -2.390 | 0.148 | 0.398 | 0.526 |
| N4 | -5.547 | -7.191 | -0.767 | -0.694 | -0.447 | 0.683 |
| C5 | 0.973 | 2.242 | 0.271 | -0.895 | -1.331 | -0.438 |
| C6 | -3.411 | -3.546 | 1.457 | -0.236 | -1.068 | -1.639 |
| C7 | -0.308 | -0.117 | 0.761 | 0.642 | -0.029 | -1.694 |
| N8 | 1.633 | 1.199 | -5.546 | 1.335 | 0.245 | -2.768 |
| N9 | 0.475 | 2.230 | 3.174 | 0.873 | 0.648 | -0.642 |
| H10 | -4.573 | 0.176 | -1.655 | -1.513 | 0.811 | 2.763 |
| H11 | -0.601 | -0.440 | -0.017 | -0.374 | 1.466 | 3.968 |
| H12 | -0.171 | -1.004 | 0.493 | -0.201 | -0.187 | 3.298 |
| H13 | 0.301 | 0.455 | 0.138 | -1.601 | -2.159 | -0.332 |
| H14 | 0.374 | 0.291 | -0.251 | -0.485 | -1.760 | -2.437 |
| H15 | 0.758 | 0.788 | 2.939 | 1.015 | -0.079 | -3.758 |
| H16 | -0.778 | -1.337 | 0.069 | 1.862 | 1.145 | -2.762 |

**NCc1cc(B(O)O)on1**

Energy above the relaxed shape: 0.366 eV

| atom | Fx (eV/Å) | Fy (eV/Å) | Fz (eV/Å) | x (Å) | y (Å) | z (Å) |
| --- | --- | --- | --- | --- | --- | --- |
| N1 | 0.109 | 0.021 | 0.060 | 1.142 | 0.255 | -2.704 |
| C2 | 4.799 | 2.332 | 2.800 | -0.039 | 0.948 | -2.194 |
| C3 | 0.077 | 0.034 | 0.066 | -0.177 | 0.695 | -0.729 |
| C4 | -0.019 | 0.044 | -0.002 | -0.077 | -0.545 | -0.039 |
| C5 | -0.015 | -0.021 | 0.030 | -0.300 | -0.229 | 1.264 |
| B6 | 0.006 | 0.030 | -0.014 | -0.374 | -1.028 | 2.614 |
| O7 | -0.001 | -0.028 | -0.015 | -0.113 | -2.356 | 2.681 |
| O8 | 0.010 | -0.019 | 0.001 | -0.709 | -0.400 | 3.764 |
| O9 | -0.002 | 0.000 | 0.021 | -0.516 | 1.108 | 1.355 |
| N10 | -0.006 | 0.012 | -0.003 | -0.428 | 1.679 | 0.095 |
| H11 | 0.005 | 0.002 | -0.023 | 1.179 | 0.330 | -3.711 |
| H12 | 0.009 | -0.020 | -0.025 | 1.981 | 0.692 | -2.347 |
| H13 | 0.084 | 0.047 | 0.065 | -0.046 | 2.029 | -2.356 |
| H14 | -5.064 | -2.424 | -2.967 | -0.806 | 0.583 | -2.638 |
| H15 | 0.017 | -0.033 | -0.008 | 0.135 | -1.504 | -0.474 |
| H16 | -0.003 | 0.010 | 0.015 | 0.127 | -2.745 | 1.841 |
| H17 | -0.002 | 0.014 | -0.003 | -0.876 | 0.535 | 3.637 |

**C#CCC(=O)OC(C)=O**

Energy above the relaxed shape: 4.500 eV

| atom | Fx (eV/Å) | Fy (eV/Å) | Fz (eV/Å) | x (Å) | y (Å) | z (Å) |
| --- | --- | --- | --- | --- | --- | --- |
| C1 | 4.566 | -1.037 | 1.848 | 1.581 | -1.823 | 0.148 |
| C2 | -6.327 | 2.602 | -2.953 | 0.443 | -1.844 | -0.126 |
| C3 | 0.533 | -5.836 | 6.329 | -0.937 | -1.388 | -0.724 |
| C4 | 18.350 | -1.775 | 21.493 | -1.179 | -0.228 | -1.499 |
| O5 | -17.770 | 5.320 | -21.613 | -1.820 | -0.055 | -2.253 |
| O6 | -1.727 | -1.366 | 1.665 | -0.254 | 0.944 | -0.902 |
| C7 | 1.918 | 2.223 | -0.795 | -0.308 | 1.087 | 0.520 |
| C8 | -0.842 | -1.230 | -4.833 | 0.808 | 2.105 | 0.903 |
| O9 | -0.763 | -1.029 | -0.934 | -1.061 | 0.682 | 1.354 |
| H10 | -0.151 | 0.379 | -0.339 | 2.514 | -2.109 | 0.594 |
| H11 | 1.902 | 1.345 | -2.866 | -1.690 | -1.523 | 0.304 |
| H12 | -0.256 | -0.250 | -1.047 | -1.294 | -2.280 | -1.197 |
| H13 | 0.858 | -1.042 | 2.832 | 0.569 | 2.944 | 0.077 |
| H14 | -0.005 | 0.465 | 0.095 | 1.703 | 1.594 | 0.512 |
| H15 | -0.286 | 1.231 | 1.118 | 0.897 | 2.121 | 1.950 |

**C=CO[C@H](/C=C/C(F)F)c1ccc(C)cc1**

Energy above the relaxed shape: 10.066 eV

| atom | Fx (eV/Å) | Fy (eV/Å) | Fz (eV/Å) | x (Å) | y (Å) | z (Å) |
| --- | --- | --- | --- | --- | --- | --- |
| C1 | -0.071 | 2.844 | 3.837 | -0.715 | -0.374 | 3.181 |
| C2 | -7.443 | -14.008 | -14.179 | 0.360 | 0.453 | 3.076 |
| O3 | -0.567 | 0.014 | 1.273 | 1.097 | 0.323 | 1.849 |
| C4 | 9.026 | 0.068 | 5.627 | 0.647 | -0.701 | 0.894 |
| C5 | 9.939 | 3.665 | -1.798 | 1.856 | -0.966 | 0.116 |
| C6 | -9.013 | -3.590 | 0.336 | 3.254 | -0.162 | 0.285 |
| C7 | 5.465 | -1.897 | -8.850 | 4.370 | -0.231 | -0.473 |
| F8 | -0.430 | -0.237 | 0.835 | 5.507 | -0.682 | 0.104 |
| F9 | 0.302 | 1.238 | 2.124 | 4.105 | -1.278 | -1.634 |
| C10 | -9.818 | 5.935 | -6.549 | -0.252 | -0.349 | 0.035 |
| C11 | -0.772 | 5.322 | -1.375 | -1.188 | -1.265 | -0.494 |
| C12 | 8.684 | 3.343 | 3.524 | -2.348 | -0.782 | -1.351 |
| C13 | -6.269 | -4.564 | -0.416 | -2.345 | 0.554 | -1.710 |
| C14 | 6.606 | 3.658 | -2.917 | -3.822 | 0.818 | -2.437 |
| C15 | -0.689 | 2.885 | -1.521 | -1.499 | 1.427 | -1.131 |
| C16 | 1.959 | -5.153 | 1.143 | -0.488 | 1.221 | -0.308 |
| H17 | 0.881 | -0.355 | -0.840 | -1.362 | -0.186 | 4.086 |
| H18 | 0.034 | -0.656 | -1.327 | -1.105 | -1.139 | 2.589 |
| H19 | 6.217 | 11.079 | 10.609 | 0.685 | 1.009 | 3.629 |
| H20 | -1.849 | -2.040 | 1.956 | 0.744 | -1.658 | 1.286 |
| H21 | -1.262 | 0.168 | 0.584 | 2.086 | -1.676 | -0.700 |
| H22 | -0.396 | 2.277 | 2.657 | 3.348 | 0.581 | 0.956 |
| H23 | -2.367 | -0.926 | 2.749 | 4.896 | 0.543 | -1.315 |
| H24 | -0.319 | -2.917 | 0.443 | -0.927 | -2.217 | -0.242 |
| H25 | -4.885 | -4.500 | -1.913 | -2.946 | -1.504 | -1.497 |
| H26 | -2.451 | -1.858 | 1.585 | -4.656 | 0.442 | -2.027 |
| H27 | -0.860 | -0.426 | 1.129 | -3.599 | 0.572 | -3.516 |
| H28 | -0.226 | -0.270 | 0.396 | -3.927 | 1.913 | -2.539 |
| H29 | 0.314 | 1.178 | 0.164 | -1.728 | 2.407 | -1.477 |
| H30 | 0.267 | -0.272 | 0.714 | 0.177 | 2.038 | -0.098 |